## Calculated conformers of NN[C@H](O)c1c(Cl)ccnc1CO (gas phase, atoms numbered as in the SMILES, hydrogens last, from a machine-learned potential, ±0.1 kcal/mol)

| conformer | shape | relative energy (kcal/mol) |
| --- | --- | --- |
| 1 | H14-N1-N2-C3 -142°; N1-N2-C3-O4 -54°; N2-C3-O4-H18 67°; N2-C3-C5-C6 -108°; N10-C11-C12-O13 93°; hydrogen bond N2-H···O13 2.09 Å | 0.00 |
| 2 | H14-N1-N2-C3 -86°; N1-N2-C3-O4 -164°; N2-C3-O4-H18 -75°; N2-C3-C5-C6 -121°; N10-C11-C12-O13 -107°; hydrogen bond O4-H···O13 1.81 Å | 0.51 |
| 3 | H14-N1-N2-C3 -86°; N1-N2-C3-O4 -53°; N2-C3-O4-H18 152°; N2-C3-C5-C6 -94°; N10-C11-C12-O13 20°; hydrogen bond O13-H···N10 1.98 Å | 1.09 |
| 4 | H14-N1-N2-C3 -80°; N1-N2-C3-O4 77°; N2-C3-O4-H18 47°; N2-C3-C5-C6 -78°; N10-C11-C12-O13 11°; hydrogen bond O13-H···N10 1.93 Å | 1.20 |